Conformers, calculated (gas phase, atoms numbered as in the SMILES, hydrogens last, from a machine-learned potential, ±0.4 kJ/mol):

COB(O)CNc1nc(CN/C=N\O)c(Cl)o1

conformer: shape, energy above the lowest (kJ/mol)
1: C1-O2-B3-O4 0°; O2-B3-O4-H21 -179°; O2-B3-C5-N6 7°; B3-C5-N6-C7 -170°; C5-N6-C7-N8 -9°, 0.00
2: C1-O2-B3-O4 1°; O2-B3-O4-H21 -179°; O2-B3-C5-N6 161°; B3-C5-N6-C7 -78°; C5-N6-C7-N8 -159°, 5.48
3: C1-O2-B3-O4 179°; O2-B3-O4-H21 0°; O2-B3-C5-N6 -176°; B3-C5-N6-C7 -173°; C5-N6-C7-N8 170°, 7.42
4: C1-O2-B3-O4 -1°; O2-B3-O4-H21 -1°; O2-B3-C5-N6 174°; B3-C5-N6-C7 171°; C5-N6-C7-N8 -167°, 13.13
5: C1-O2-B3-O4 -1°; O2-B3-O4-H21 0°; O2-B3-C5-N6 171°; B3-C5-N6-C7 170°; C5-N6-C7-N8 10°, 23.70

COB(O)CO[C@H]1CCC[C@H]1[C@H](CCO)Oc1n[nH]nc1Br

1: C1-O2-B3-O4 -1°; O2-B3-O4-H26 178°; O2-B3-C5-O6 161°; B3-C5-O6-C7 135°; C5-O6-C7-C8 76°; hydrogen bond O4-H···O6 2.27 Å, 0.00
2: C1-O2-B3-O4 0°; O2-B3-O4-H26 180°; O2-B3-C5-O6 175°; B3-C5-O6-C7 166°; C5-O6-C7-C8 79°; hydrogen bond O4-H···O6 2.16 Å, 1.28
3: C1-O2-B3-O4 -1°; O2-B3-O4-H26 -179°; O2-B3-C5-O6 175°; B3-C5-O6-C7 164°; C5-O6-C7-C8 78°; hydrogen bond O4-H···O6 2.12 Å, 4.85
4: C1-O2-B3-O4 -3°; O2-B3-O4-H26 179°; O2-B3-C5-O6 -14°; B3-C5-O6-C7 76°; C5-O6-C7-C8 81°, 23.58
5: C1-O2-B3-O4 1°; O2-B3-O4-H26 -180°; O2-B3-C5-O6 -2°; B3-C5-O6-C7 -72°; C5-O6-C7-C8 164°, 28.15

COB(O)CO[C@H]1CCC[C@@H]1[C@H](CCO)Oc1n[nH]nc1Br

1: C1-O2-B3-O4 0°; O2-B3-O4-H26 -179°; O2-B3-C5-O6 178°; B3-C5-O6-C7 176°; C5-O6-C7-C8 77°; hydrogen bond O4-H···O6 2.12 Å, 0.00
2: C1-O2-B3-O4 177°; O2-B3-O4-H26 -2°; O2-B3-C5-O6 -18°; B3-C5-O6-C7 178°; C5-O6-C7-C8 79°, 20.78
3: C1-O2-B3-O4 0°; O2-B3-O4-H26 -179°; O2-B3-C5-O6 179°; B3-C5-O6-C7 -178°; C5-O6-C7-C8 169°; hydrogen bond O4-H···O6 2.13 Å, 22.14
4: C1-O2-B3-O4 -180°; O2-B3-O4-H26 179°; O2-B3-C5-O6 179°; B3-C5-O6-C7 175°; C5-O6-C7-C8 79°; hydrogen bond O4-H···O6 2.13 Å, 31.95

COB(O)Cc1nc(O[C@H]2Cc3nnsc3C2)oc1OCNN

1: C1-O2-B3-O4 2°; O2-B3-O4-H27 174°; O2-B3-C5-C6 -139°; B3-C5-C6-N7 -52°; N7-C8-O9-C10 2°; hydrogen bond O4-H···N7 2.02 Å, 0.00
2: C1-O2-B3-O4 172°; O2-B3-O4-H27 176°; O2-B3-C5-C6 91°; B3-C5-C6-N7 156°; N7-C8-O9-C10 -5°; hydrogen bond N23-H···O2 2.12 Å, 5.34
3: C1-O2-B3-O4 -1°; O2-B3-O4-H27 -177°; O2-B3-C5-C6 -83°; B3-C5-C6-N7 77°; N7-C8-O9-C10 0°, 11.89
4: C1-O2-B3-O4 0°; O2-B3-O4-H27 0°; O2-B3-C5-C6 147°; B3-C5-C6-N7 -58°; N7-C8-O9-C10 1°, 13.45
5: C1-O2-B3-O4 -1°; O2-B3-O4-H27 1°; O2-B3-C5-C6 -37°; B3-C5-C6-N7 -48°; N7-C8-O9-C10 7°, 14.38

COB(O)NNc1c(Cl)ccc(C)c1N(C)C(=O)OCN

1: C1-O2-B3-O4 2°; O2-B3-O4-H25 -174°; O2-B3-N5-N6 -166°; B3-N5-N6-C7 49°; N5-N6-C7-C8 49°; hydrogen bond O4-H···O18 1.84 Å, 0.00
2: C1-O2-B3-O4 1°; O2-B3-O4-H25 3°; O2-B3-N5-N6 1°; B3-N5-N6-C7 70°; N5-N6-C7-C8 -132°, 6.53
3: C1-O2-B3-O4 175°; O2-B3-O4-H25 -2°; O2-B3-N5-N6 -15°; B3-N5-N6-C7 -115°; N5-N6-C7-C8 62°, 16.99
4: C1-O2-B3-O4 -7°; O2-B3-O4-H25 176°; O2-B3-N5-N6 -5°; B3-N5-N6-C7 -74°; N5-N6-C7-C8 -56°, 28.76

COB(O)c1c(O)c(Cl)n([C@H](P(C)C)C(C)(C)CBr)c1Cl

1: C1-O2-B3-O4 0°; O2-B3-O4-H25 -180°; O2-B3-C5-C6 0°; C5-C6-O7-H26 -1°; C8-N10-C11-P12 55°; hydrogen bond O7-H···O2 1.95 Å, 0.00
2: C1-O2-B3-O4 -1°; O2-B3-O4-H25 -180°; O2-B3-C5-C6 179°; C5-C6-O7-H26 177°; C8-N10-C11-P12 57°, 5.34
3: C1-O2-B3-O4 0°; O2-B3-O4-H25 179°; O2-B3-C5-C6 -179°; C5-C6-O7-H26 178°; C8-N10-C11-P12 57°, 6.13
4: C1-O2-B3-O4 -1°; O2-B3-O4-H25 -180°; O2-B3-C5-C6 179°; C5-C6-O7-H26 177°; C8-N10-C11-P12 55°, 10.69
5: C1-O2-B3-O4 0°; O2-B3-O4-H25 0°; O2-B3-C5-C6 -179°; C5-C6-O7-H26 0°; C8-N10-C11-P12 -117°; hydrogen bond O7-H···O4 1.97 Å, 22.74